# Computed enthalpies of isomers (isolated molecules, 298.15 K, ±0.3 kcal/mol)

## C11H19FO2

{"isomer": "CC(=O)[C@@H]1CC[C@@H]([C@@H](C)O)C[C@H](F)C1", "delta_h_relative_to_the_lowest_isomer_listed_kcal_per_mol": 0.8}
{"isomer": "CC(=O)[C@@H]1CC[C@@H]([C@H](C)O)C[C@@H](F)C1", "delta_h_relative_to_the_lowest_isomer_listed_kcal_per_mol": 0.6}
{"isomer": "CC(=O)[C@@H]1CC[C@@H]([C@H](C)O)C[C@H](F)C1", "delta_h_relative_to_the_lowest_isomer_listed_kcal_per_mol": 0.5}
{"isomer": "CC(=O)[C@@H]1CC[C@H]([C@@H](C)O)C[C@@H](F)C1", "delta_h_relative_to_the_lowest_isomer_listed_kcal_per_mol": 0.0}

## C12H15ClN4OS2

{"isomer": "CC(=O)N[C@@H]1S[C@@H](Cl)[C@H](SCn2cncc2C)[C@@H]1C#N", "delta_h_relative_to_the_lowest_isomer_listed_kcal_per_mol": 4.4}
{"isomer": "CC(=O)N[C@@H]1S[C@@H](Cl)[C@@H](SCn2cncc2C)[C@H]1C#N", "delta_h_relative_to_the_lowest_isomer_listed_kcal_per_mol": 2.6}
{"isomer": "CC(=O)N[C@@H]1S[C@H](Cl)[C@@H](SCn2cncc2C)[C@@H]1C#N", "delta_h_relative_to_the_lowest_isomer_listed_kcal_per_mol": 1.9}
{"isomer": "CC(=O)N[C@@H]1S[C@@H](Cl)[C@@H](SCn2cncc2C)[C@@H]1C#N", "delta_h_relative_to_the_lowest_isomer_listed_kcal_per_mol": 0.0}